## Vibrations (calculated, isolated molecules, harmonic)

### CSCO[C@@H]1C[C@@H](CN)[C@H](B(O)O)CO1, C8H18BNO4S

Vibrational wavenumbers, cm⁻¹: 30, 37, 52, 81, 96, 109, 128, 156, 176, 179, 200, 229, 254, 272, 305, 322, 334, 392, 399, 410, 428, 502, 508, 536, 554, 601, 633, 715, 737, 767, 789, 844, 868, 886, 909, 938, 958, 965, 981, 993, 1016, 1027, 1038, 1045, 1066, 1082, 1088, 1115, 1157, 1184, 1188, 1207, 1246, 1289, 1303, 1314, 1337, 1338, 1341, 1360, 1363, 1382, 1389, 1401, 1402, 1417, 1423, 1430, 1466, 1476, 1478, 1493, 1511, 1514, 1655, 2990, 3011, 3024, 3028, 3038, 3041, 3042, 3053, 3062, 3092, 3104, 3114, 3130, 3147, 3502, 3593, 3873, 3877
Zero-point energy: 732.9 kJ/mol
Entropy at 298.15 K (vibrations below 60 cm^-1 counted as 60): 547.7 J/(mol K)
Rotational constants (GHz): 0.809, 0.333, 0.293

### COC(=O)[C@@H]1[C@@H](/C=N/O)[C@@H]1NC(=O)c1nccc2ncc(C)cc12, C16H16N4O4

Vibrational wavenumbers, cm⁻¹: 10, 23, 31, 37, 56, 69, 80, 82, 107, 117, 137, 148, 152, 167, 195, 206, 233, 257, 290, 300, 313, 359, 379, 393, 394, 405, 420, 455, 467, 492, 507, 509, 530, 581, 654, 669, 672, 713, 726, 740, 779, 784, 809, 820, 864, 874, 886, 904, 929, 930, 941, 954, 989, 991, 992, 1008, 1017, 1043, 1067, 1074, 1083, 1095, 1103, 1122, 1152, 1186, 1186, 1200, 1218, 1233, 1239, 1254, 1276, 1285, 1288, 1327, 1349, 1360, 1391, 1409, 1422, 1435, 1446, 1453, 1475, 1494, 1496, 1497, 1501, 1508, 1529, 1562, 1602, 1630, 1663, 1694, 1726, 1769, 3040, 3068, 3104, 3132, 3136, 3142, 3152, 3178, 3184, 3192, 3209, 3218, 3221, 3237, 3549, 3844
Zero-point energy: 813.4 kJ/mol
Entropy at 298.15 K (vibrations below 60 cm^-1 counted as 60): 662.2 J/(mol K)
Rotational constants (GHz): 0.377, 0.115, 0.093

### COC(=O)[C@@H]1[C@@H](/C=N\O)[C@H]1NC(=O)c1nccc2ncc(C)cc12, C16H16N4O4

Vibrational wavenumbers, cm⁻¹: 10, 19, 26, 34, 48, 59, 80, 82, 89, 130, 144, 149, 163, 171, 194, 211, 238, 250, 289, 299, 305, 334, 360, 392, 404, 418, 441, 460, 506, 508, 525, 540, 576, 598, 630, 664, 666, 687, 732, 737, 756, 784, 820, 821, 860, 874, 895, 897, 919, 923, 929, 946, 975, 991, 991, 1014, 1018, 1032, 1062, 1073, 1075, 1096, 1117, 1146, 1164, 1186, 1189, 1200, 1202, 1226, 1241, 1258, 1277, 1293, 1309, 1338, 1348, 1359, 1372, 1405, 1410, 1423, 1446, 1451, 1472, 1494, 1496, 1496, 1501, 1508, 1528, 1545, 1601, 1630, 1663, 1710, 1740, 1789, 3041, 3068, 3106, 3137, 3143, 3151, 3166, 3183, 3191, 3192, 3202, 3218, 3220, 3236, 3590, 3849
Zero-point energy: 814.3 kJ/mol
Entropy at 298.15 K (vibrations below 60 cm^-1 counted as 60): 661.4 J/(mol K)
Rotational constants (GHz): 0.453, 0.107, 0.093

### COC(=O)[C@@H]1[C@H](/C=N/O)[C@@H]1NC(=O)c1nccc2ncc(C)cc12, C16H16N4O4

Vibrational wavenumbers, cm⁻¹: 9, 20, 32, 38, 52, 76, 79, 88, 117, 126, 144, 152, 158, 173, 195, 205, 240, 268, 280, 303, 312, 340, 380, 393, 400, 417, 445, 461, 503, 506, 510, 522, 531, 569, 633, 658, 670, 710, 728, 738, 774, 784, 813, 820, 833, 853, 873, 902, 924, 930, 942, 965, 976, 990, 992, 1001, 1017, 1028, 1049, 1061, 1074, 1095, 1118, 1139, 1166, 1186, 1195, 1208, 1215, 1238, 1243, 1267, 1277, 1281, 1288, 1345, 1349, 1357, 1391, 1410, 1422, 1438, 1446, 1456, 1473, 1488, 1494, 1497, 1501, 1508, 1529, 1560, 1602, 1630, 1663, 1694, 1726, 1770, 3040, 3069, 3104, 3136, 3142, 3153, 3160, 3186, 3192, 3192, 3204, 3212, 3218, 3236, 3545, 3845
Zero-point energy: 814.0 kJ/mol
Entropy at 298.15 K (vibrations below 60 cm^-1 counted as 60): 656.6 J/(mol K)
Rotational constants (GHz): 0.408, 0.114, 0.108

### O=C(O)c1nn[nH]c1C(=O)O[C@@H](O)CCO, C7H9N3O6

Vibrational wavenumbers, cm⁻¹: 38, 51, 73, 91, 93, 129, 145, 188, 200, 225, 237, 271, 282, 360, 389, 442, 463, 505, 520, 546, 614, 623, 658, 674, 680, 745, 750, 785, 818, 838, 859, 907, 922, 1021, 1049, 1105, 1114, 1119, 1126, 1159, 1208, 1226, 1247, 1270, 1304, 1307, 1322, 1369, 1384, 1396, 1398, 1428, 1448, 1477, 1492, 1502, 1526, 1629, 1754, 1834, 3022, 3061, 3075, 3081, 3119, 3623, 3677, 3754, 3798
Zero-point energy: 487.8 kJ/mol
Entropy at 298.15 K (vibrations below 60 cm^-1 counted as 60): 509.0 J/(mol K)
Rotational constants (GHz): 0.784, 0.402, 0.290

### c1ccc2c(c1)sc1cccnc12, C11H7NS

Vibrational wavenumbers, cm⁻¹: 102, 140, 210, 223, 277, 413, 426, 427, 440, 498, 504, 516, 578, 628, 710, 724, 731, 756, 796, 802, 803, 879, 953, 967, 990, 1000, 1031, 1044, 1056, 1088, 1110, 1145, 1166, 1179, 1238, 1265, 1310, 1343, 1359, 1427, 1473, 1492, 1515, 1592, 1611, 1618, 1646, 3177, 3186, 3195, 3196, 3205, 3212, 3212
Zero-point energy: 392.3 kJ/mol
Entropy at 298.15 K (vibrations below 60 cm^-1 counted as 60): 391.9 J/(mol K)
Rotational constants (GHz): 1.608, 0.599, 0.436